**Computed reaction energies (gas phase, 298.15 K, ±0.9 kcal/mol)**

{"reaction": "C#CC(F)(F)c1c(C)c(C(=O)OC)c2cn[nH]c2c1S(N)(=O)=O + chlorine, ClCl ⇌ C#CC(F)(F)c1c(C)c(C(=O)OC)c2c(Cl)n[nH]c2c1S(N)(=O)=O + hydrogen chloride, Cl", "type": "chlorination of the aromatic ring", "delta_h_kcal_per_mol": -26.3, "delta_g_kcal_per_mol": -26.0}
{"reaction": "C#CC(F)(F)c1c(C)c(C(=O)OC)c2cn[nH]c2c1S(N)(=O)=O + nitric acid, O[N+](=O)[O-] ⇌ C#CC(F)(F)c1c(C)c(C(=O)OC)c2c([N+](=O)[O-])n[nH]c2c1S(N)(=O)=O + water, O", "type": "nitration of the aromatic ring with nitric acid", "delta_h_kcal_per_mol": -24.0, "delta_g_kcal_per_mol": -22.1}
{"reaction": "C#CC(F)(F)c1c(C)c(C(=O)OC)c2cn[nH]c2c1S(N)(=O)=O + methane, C ⇌ propyne, C#CC + COC(=O)c1c(C)c(C(F)F)c(S(N)(=O)=O)c2[nH]ncc12", "type": "exchange of groups with methane", "delta_h_kcal_per_mol": -5.2, "delta_g_kcal_per_mol": -7.5}
{"reaction": "C#CC(F)(F)c1c(C)c(C(=O)OC)c2cn[nH]c2c1S(N)(=O)=O + chlorine, ClCl ⇌ C#CC(F)(F)c1c(CCl)c(C(=O)OC)c2cn[nH]c2c1S(N)(=O)=O + hydrogen chloride, Cl", "type": "chlorination of a saturated carbon", "delta_h_kcal_per_mol": -26.3, "delta_g_kcal_per_mol": -25.5}
{"reaction": "C#CC(F)(F)c1c(C)c(C(=O)OC)c2cn[nH]c2c1S(N)(=O)=O + chlorine, ClCl ⇌ C#CC(F)(F)c1c(C)c(C(=O)OCCl)c2cn[nH]c2c1S(N)(=O)=O + hydrogen chloride, Cl", "type": "chlorination of a saturated carbon", "delta_h_kcal_per_mol": -26.7, "delta_g_kcal_per_mol": -25.7}
{"reaction": "C#CC(F)(F)c1c(C)c(C(=O)OC)c2cn[nH]c2c1S(N)(=O)=O + methane, C ⇌ difluoromethylacetylene, C#CC(F)F + COC(=O)c1c(C)c(C)c(S(N)(=O)=O)c2[nH]ncc12", "type": "exchange of groups with methane", "delta_h_kcal_per_mol": -2.3, "delta_g_kcal_per_mol": -6.2}
{"reaction": "C#CC(F)(F)c1c(C)c(C(=O)OC)c2cn[nH]c2c1S(N)(=O)=O + water, O ⇌ C#CC(F)(F)c1c(C)c(C(=O)O)c2cn[nH]c2c1S(N)(=O)=O + methanol, CO", "type": "hydrolysis of the C(=O)-O bond", "delta_h_kcal_per_mol": 5.2, "delta_g_kcal_per_mol": 4.1}
{"reaction": "C#CC(F)(F)c1c(C)c(C(=O)OC)c2cn[nH]c2c1S(N)(=O)=O + hydrogen, [H][H] ⇌ C=CC(F)(F)c1c(C)c(C(=O)OC)c2cn[nH]c2c1S(N)(=O)=O", "type": "hydrogenation of the C#C bond to C=C", "delta_h_kcal_per_mol": -48.4, "delta_g_kcal_per_mol": -38.9}
{"reaction": "C#CC(F)(F)c1cccc(O)c1 + nitric acid, O[N+](=O)[O-] ⇌ C#CC(F)(F)c1cccc(O)c1[N+](=O)[O-] + water, O", "type": "nitration of the aromatic ring with nitric acid", "delta_h_kcal_per_mol": -25.0, "delta_g_kcal_per_mol": -22.6}
{"reaction": "C#CC(F)(F)c1cccc(O)c1 + methane, C ⇌ acetylene, C#C + CC(F)(F)c1cccc(O)c1", "type": "exchange of groups with methane", "delta_h_kcal_per_mol": -3.7, "delta_g_kcal_per_mol": -3.6}
{"reaction": "C#CC(F)(F)c1cccc(O)c1 + methane, C ⇌ difluoromethylacetylene, C#CC(F)F + Cc1cccc(O)c1", "type": "exchange of groups with methane", "delta_h_kcal_per_mol": 5.5, "delta_g_kcal_per_mol": 2.3}
{"reaction": "C#CC(F)(F)c1cccc(O)c1 + nitric acid, O[N+](=O)[O-] ⇌ C#CC(F)(F)c1cc(O)ccc1[N+](=O)[O-] + water, O", "type": "nitration of the aromatic ring with nitric acid", "delta_h_kcal_per_mol": -23.6, "delta_g_kcal_per_mol": -21.8}
{"reaction": "C#CC(F)(F)c1cccc(O)c1 + chlorine, ClCl ⇌ C#CC(F)(F)c1ccc(Cl)c(O)c1 + hydrogen chloride, Cl", "type": "chlorination of the aromatic ring", "delta_h_kcal_per_mol": -30.2, "delta_g_kcal_per_mol": -29.5}
{"reaction": "C#CC(F)(F)c1cccc(O)c1 + hydrogen, [H][H] ⇌ C=CC(F)(F)c1cccc(O)c1", "type": "hydrogenation of the C#C bond to C=C", "delta_h_kcal_per_mol": -47.5, "delta_g_kcal_per_mol": -38.5}
{"reaction": "C#CC(F)(F)c1cccc(O)c1 + chlorine, ClCl ⇌ C#CC(F)(F)c1cc(O)cc(Cl)c1 + hydrogen chloride, Cl", "type": "chlorination of the aromatic ring", "delta_h_kcal_per_mol": -28.6, "delta_g_kcal_per_mol": -28.1}
{"reaction": "C#CC(F)C(COC(=O)C1CCCCC1)c1ccccn1 + chlorine, ClCl ⇌ C#CC(F)C(COC(=O)C1CCCCC1)c1ncccc1Cl + hydrogen chloride, Cl", "type": "chlorination of the aromatic ring", "delta_h_kcal_per_mol": -27.2, "delta_g_kcal_per_mol": -26.0}
{"reaction": "C#CC(F)C(COC(=O)C1CCCCC1)c1ccccn1 + nitric acid, O[N+](=O)[O-] ⇌ C#CC(F)C(COC(=O)C1CCCCC1)c1ncccc1[N+](=O)[O-] + water, O", "type": "nitration of the aromatic ring with nitric acid", "delta_h_kcal_per_mol": -25.3, "delta_g_kcal_per_mol": -22.9}
{"reaction": "C#CC(F)C(COC(=O)C1CCCCC1)c1ccccn1 + chlorine, ClCl ⇌ C#CC(F)C(Cl)(COC(=O)C1CCCCC1)c1ccccn1 + hydrogen chloride, Cl", "type": "chlorination of a saturated carbon", "delta_h_kcal_per_mol": -26.4, "delta_g_kcal_per_mol": -24.6}
{"reaction": "C#CC(F)C(COC(=O)C1CCCCC1)c1ccccn1 + water, O ⇌ C#CC(F)C(CO)c1ccccn1 + carboxycyclohexane, O=C(O)C1CCCCC1", "type": "hydrolysis of the C(=O)-O bond", "delta_h_kcal_per_mol": 1.5, "delta_g_kcal_per_mol": -0.5}
{"reaction": "C#CC(F)C(COC(=O)C1CCCCC1)c1ccccn1 + methane, C ⇌ propyne, C#CC + O=C(OCC(CF)c1ccccn1)C1CCCCC1", "type": "exchange of groups with methane", "delta_h_kcal_per_mol": 0.7, "delta_g_kcal_per_mol": -0.8}
{"reaction": "C#CC(F)C(COC(=O)C1CCCCC1)c1ccccn1 + hydrogen, [H][H] ⇌ C=CC(F)C(COC(=O)C1CCCCC1)c1ccccn1", "type": "hydrogenation of the C#C bond to C=C", "delta_h_kcal_per_mol": -43.9, "delta_g_kcal_per_mol": -34.7}
{"reaction": "C#CC(F)C(COC(=O)C1CCCCC1)c1ccccn1 + chlorine, ClCl ⇌ C#CC(F)(Cl)C(COC(=O)C1CCCCC1)c1ccccn1 + hydrogen chloride, Cl", "type": "chlorination of a saturated carbon", "delta_h_kcal_per_mol": -27.5, "delta_g_kcal_per_mol": -26.2}
{"reaction": "C#CC(F)C(COC(=O)C1CCCCC1)c1ccccn1 + chlorine, ClCl ⇌ C#CC(F)C(COC(=O)C1CCCCC1)c1cc(Cl)ccn1 + hydrogen chloride, Cl", "type": "chlorination of the aromatic ring", "delta_h_kcal_per_mol": -29.9, "delta_g_kcal_per_mol": -28.3}
{"reaction": "C#CC(N)(C(=O)OC)c1cccc(OC2CCCCC2)n1 + hydrogen, [H][H] ⇌ C=CC(N)(C(=O)OC)c1cccc(OC2CCCCC2)n1", "type": "hydrogenation of the C#C bond to C=C", "delta_h_kcal_per_mol": -43.4, "delta_g_kcal_per_mol": -34.3}
{"reaction": "C#CC(N)(C(=O)OC)c1cccc(OC2CCCCC2)n1 + nitric acid, O[N+](=O)[O-] ⇌ C#CC(N)(C(=O)OC)c1ccc([N+](=O)[O-])c(OC2CCCCC2)n1 + water, O", "type": "nitration of the aromatic ring with nitric acid", "delta_h_kcal_per_mol": -24.3, "delta_g_kcal_per_mol": -22.9}
{"reaction": "C#CC(N)(C(=O)OC)c1cccc(OC2CCCCC2)n1 + methane, C ⇌ propyne, C#CC + COC(=O)C(N)c1cccc(OC2CCCCC2)n1", "type": "exchange of groups with methane", "delta_h_kcal_per_mol": -1.4, "delta_g_kcal_per_mol": -3.1}
{"reaction": "C#CC(N)(C(=O)OC)c1cccc(OC2CCCCC2)n1 + chlorine, ClCl ⇌ C#CC(N)(C(=O)OC)c1cccc(OC2(Cl)CCCCC2)n1 + hydrogen chloride, Cl", "type": "chlorination of a saturated carbon", "delta_h_kcal_per_mol": -30.0, "delta_g_kcal_per_mol": -29.0}
{"reaction": "C#CC(N)(C(=O)OC)c1cccc(OC2CCCCC2)n1 + chlorine, ClCl ⇌ C#CC(N)(C(=O)OC)c1nc(OC2CCCCC2)ccc1Cl + hydrogen chloride, Cl", "type": "chlorination of the aromatic ring", "delta_h_kcal_per_mol": -26.0, "delta_g_kcal_per_mol": -25.3}
{"reaction": "C#CC(N)(C(=O)OC)c1cccc(OC2CCCCC2)n1 + nitric acid, O[N+](=O)[O-] ⇌ C#CC(N)(C(=O)OC)c1nc(OC2CCCCC2)ccc1[N+](=O)[O-] + water, O", "type": "nitration of the aromatic ring with nitric acid", "delta_h_kcal_per_mol": -20.7, "delta_g_kcal_per_mol": -18.8}
{"reaction": "C#CC(N)(C(=O)OC)c1cccc(OC2CCCCC2)n1 + chlorine, ClCl ⇌ C#CC(N)(C(=O)OC)c1cccc(OC2CCCCC2Cl)n1 + hydrogen chloride, Cl", "type": "chlorination of a saturated carbon", "delta_h_kcal_per_mol": -31.9, "delta_g_kcal_per_mol": -31.3}
{"reaction": "C#CC(N)(C(=O)OC)c1cccc(OC2CCCCC2)n1 + chlorine, ClCl ⇌ C#CC(N)(C(=O)OC)c1cc(Cl)cc(OC2CCCCC2)n1 + hydrogen chloride, Cl", "type": "chlorination of the aromatic ring", "delta_h_kcal_per_mol": -30.8, "delta_g_kcal_per_mol": -30.5}
{"reaction": "C#CC(N)(SC)c1ccco1 + chlorine, ClCl ⇌ C#CC(N)(SCCl)c1ccco1 + hydrogen chloride, Cl", "type": "chlorination of a saturated carbon", "delta_h_kcal_per_mol": -26.4, "delta_g_kcal_per_mol": -25.4}
{"reaction": "C#CC(N)(SC)c1ccco1 + nitric acid, O[N+](=O)[O-] ⇌ C#CC(N)(SC)c1ccc([N+](=O)[O-])o1 + water, O", "type": "nitration of the aromatic ring with nitric acid", "delta_h_kcal_per_mol": -25.4, "delta_g_kcal_per_mol": -23.8}
{"reaction": "C#CC(N)(SC)c1ccco1 + methane, C ⇌ propyne, C#CC + CSC(N)c1ccco1", "type": "exchange of groups with methane", "delta_h_kcal_per_mol": 0.4, "delta_g_kcal_per_mol": -1.1}
{"reaction": "C#CC(N)(SC)c1ccco1 + chlorine, ClCl ⇌ C#CC(N)(SC)c1cc(Cl)co1 + hydrogen chloride, Cl", "type": "chlorination of the aromatic ring", "delta_h_kcal_per_mol": -25.9, "delta_g_kcal_per_mol": -25.4}
{"reaction": "C#CC(N)(SC)c1ccco1 + methane, C ⇌ C#CC(N)SC + 2-methylfuran, Cc1ccco1", "type": "exchange of groups with methane", "delta_h_kcal_per_mol": 3.0, "delta_g_kcal_per_mol": 0.2}
{"reaction": "C#CC(N)(SC)c1ccco1 + hydrogen peroxide, OO ⇌ C#CC(N)(c1ccco1)S(C)=O + water, O", "type": "oxidation of the sulfur atom with hydrogen peroxide", "delta_h_kcal_per_mol": -53.7, "delta_g_kcal_per_mol": -51.8}
{"reaction": "C#CC(N)(SC)c1ccco1 + chlorine, ClCl ⇌ C#CC(N)(SC)c1occc1Cl + hydrogen chloride, Cl", "type": "chlorination of the aromatic ring", "delta_h_kcal_per_mol": -24.3, "delta_g_kcal_per_mol": -23.3}
{"reaction": "C#CC(N)(SC)c1ccco1 + nitric acid, O[N+](=O)[O-] ⇌ C#CC(N)(SC)c1occc1[N+](=O)[O-] + water, O", "type": "nitration of the aromatic ring with nitric acid", "delta_h_kcal_per_mol": -24.5, "delta_g_kcal_per_mol": -22.4}
{"reaction": "C#CC(NC)OC(=O)c1conn1 + hydrogen, [H][H] ⇌ C=CC(NC)OC(=O)c1conn1", "type": "hydrogenation of the C#C bond to C=C", "delta_h_kcal_per_mol": -44.9, "delta_g_kcal_per_mol": -35.9}
{"reaction": "C#CC(NC)OC(=O)c1conn1 + methane, C ⇌ C#CC(NC)OC=O + Cc1conn1", "type": "exchange of groups with methane", "delta_h_kcal_per_mol": 6.1, "delta_g_kcal_per_mol": 3.5}
{"reaction": "C#CC(NC)OC(=O)c1conn1 + chlorine, ClCl ⇌ C#CC(NCCl)OC(=O)c1conn1 + hydrogen chloride, Cl", "type": "chlorination of a saturated carbon", "delta_h_kcal_per_mol": -28.7, "delta_g_kcal_per_mol": -28.1}
{"reaction": "C#CC(NC)OC(=O)c1conn1 + methane, C ⇌ acetylene, C#C + CNC(C)OC(=O)c1conn1", "type": "exchange of groups with methane", "delta_h_kcal_per_mol": 0.2, "delta_g_kcal_per_mol": 0.2}
{"reaction": "C#CC(NC)OC(=O)c1conn1 + water, O ⇌ C#CC(O)NC + O=C(O)c1conn1", "type": "hydrolysis of the C(=O)-O bond", "delta_h_kcal_per_mol": 3.8, "delta_g_kcal_per_mol": 2.0}
{"reaction": "C#CC(NC)OC(=O)c1conn1 + chlorine, ClCl ⇌ C#CC(Cl)(NC)OC(=O)c1conn1 + hydrogen chloride, Cl", "type": "chlorination of a saturated carbon", "delta_h_kcal_per_mol": -25.4, "delta_g_kcal_per_mol": -24.3}
{"reaction": "C#CC(NC)OC(=O)c1conn1 + chlorine, ClCl ⇌ C#CC(NC)OC(=O)c1nnoc1Cl + hydrogen chloride, Cl", "type": "chlorination of the aromatic ring", "delta_h_kcal_per_mol": -23.5, "delta_g_kcal_per_mol": -22.7}
{"reaction": "C#CC(NC)c1ncc(N)c(C)c1Cl + chlorine, ClCl ⇌ C#CC(NCCl)c1ncc(N)c(C)c1Cl + hydrogen chloride, Cl", "type": "chlorination of a saturated carbon", "delta_h_kcal_per_mol": -31.5, "delta_g_kcal_per_mol": -30.5}
{"reaction": "C#CC(NC)c1ncc(N)c(C)c1Cl + methane, C ⇌ acetylene, C#C + CNC(C)c1ncc(N)c(C)c1Cl", "type": "exchange of groups with methane", "delta_h_kcal_per_mol": 3.1, "delta_g_kcal_per_mol": 3.2}
{"reaction": "C#CC(NC)c1ncc(N)c(C)c1Cl + chlorine, ClCl ⇌ C#CC(Cl)(NC)c1ncc(N)c(C)c1Cl + hydrogen chloride, Cl", "type": "chlorination of a saturated carbon", "delta_h_kcal_per_mol": -29.4, "delta_g_kcal_per_mol": -28.3}
{"reaction": "C#CC(NC)c1ncc(N)c(C)c1Cl + hydrogen, [H][H] ⇌ C=CC(NC)c1ncc(N)c(C)c1Cl", "type": "hydrogenation of the C#C bond to C=C", "delta_h_kcal_per_mol": -42.8, "delta_g_kcal_per_mol": -33.8}
{"reaction": "C#CC(NC)c1ncc(N)c(C)c1Cl + nitric acid, O[N+](=O)[O-] ⇌ C#CC(NC)c1nc([N+](=O)[O-])c(N)c(C)c1Cl + water, O", "type": "nitration of the aromatic ring with nitric acid", "delta_h_kcal_per_mol": -30.8, "delta_g_kcal_per_mol": -29.0}
{"reaction": "C#CC(NC)c1ncc(N)c(C)c1Cl + chlorine, ClCl ⇌ C#CC(NC)c1nc(Cl)c(N)c(C)c1Cl + hydrogen chloride, Cl", "type": "chlorination of the aromatic ring", "delta_h_kcal_per_mol": -32.1, "delta_g_kcal_per_mol": -31.4}
{"reaction": "C#CC(O)C(C)(C)C[Si](C)(CN)n1cncn1 + nitric acid, O[N+](=O)[O-] ⇌ C#CC(O)C(C)(C)C[Si](C)(CN)n1ncnc1[N+](=O)[O-] + water, O", "type": "nitration of the aromatic ring with nitric acid", "delta_h_kcal_per_mol": -19.8, "delta_g_kcal_per_mol": -18.7}
{"reaction": "C#CC(O)C(C)(C)C[Si](C)(CN)n1cncn1 + chlorine, ClCl ⇌ C#CC(O)C(C)(C)C[Si](CN)(CCl)n1cncn1 + hydrogen chloride, Cl", "type": "chlorination of a saturated carbon", "delta_h_kcal_per_mol": -21.2, "delta_g_kcal_per_mol": -21.6}
{"reaction": "C#CC(O)C(C)(C)C[Si](C)(CN)n1cncn1 + chlorine, ClCl ⇌ C#CC(O)C(C)(C)C[Si](C)(CN)n1cnc(Cl)n1 + hydrogen chloride, Cl", "type": "chlorination of the aromatic ring", "delta_h_kcal_per_mol": -27.2, "delta_g_kcal_per_mol": -26.2}
{"reaction": "C#CC(O)C(C)(C)C[Si](C)(CN)n1cncn1 + hydrogen, [H][H] ⇌ C=CC(O)C(C)(C)C[Si](C)(CN)n1cncn1", "type": "hydrogenation of the C#C bond to C=C", "delta_h_kcal_per_mol": -39.9, "delta_g_kcal_per_mol": -31.4}
{"reaction": "C#CC(O)C(C)(C)C[Si](C)(CN)n1cncn1 ⇌ C#CC(=O)C(C)(C)C[Si](C)(CN)n1cncn1 + hydrogen, [H][H]", "type": "loss of hydrogen from the alcohol", "delta_h_kcal_per_mol": 19.3, "delta_g_kcal_per_mol": 9.1}
{"reaction": "C#CC(O)C(C)(C)C[Si](C)(CN)n1cncn1 + methane, C ⇌ propyne, C#CC + CC(C)(CO)C[Si](C)(CN)n1cncn1", "type": "exchange of groups with methane", "delta_h_kcal_per_mol": 2.3, "delta_g_kcal_per_mol": 0.7}
{"reaction": "C#CC(O)C(C)(C)C[Si](C)(CN)n1cncn1 + chlorine, ClCl ⇌ C#CC(O)C(C)(C)C(Cl)[Si](C)(CN)n1cncn1 + hydrogen chloride, Cl", "type": "chlorination of a saturated carbon", "delta_h_kcal_per_mol": -23.0, "delta_g_kcal_per_mol": -23.4}
{"reaction": "C#CC(O)C(C)(C)C[Si](C)(CN)n1cncn1 + nitric acid, O[N+](=O)[O-] ⇌ C#CC(O)C(C)(C)C[Si](C)(CN)n1cnc([N+](=O)[O-])n1 + water, O", "type": "nitration of the aromatic ring with nitric acid", "delta_h_kcal_per_mol": -21.1, "delta_g_kcal_per_mol": -20.7}